## Geometry (calculated, gas phase, Å, at the energy minimum)

18
C4H7N5O2
O -1.2308 1.9264 -1.0644
O -2.2140 1.2996 1.4590
N -0.2513 0.2335 -2.2008
H -1.4864 -0.7931 0.1223
C -0.7454 0.8097 -1.0884
H -0.3128 0.7407 -3.0644
C -0.6918 -0.0499 0.1826
C 2.5223 -1.2849 0.5218
H 3.5558 -1.2547 0.8116
H -0.1581 1.6019 1.4573
C -0.9004 0.8037 1.4320
N 1.9534 -2.3215 -0.1232
H -0.7654 0.1775 2.3113
H -2.2783 1.9064 0.7124
N 1.6686 -0.2995 0.7671
N 0.5534 -0.7925 0.2544
H 0.0857 -0.7127 -2.2007
N 0.6955 -1.9907 -0.2899
SMILES: NC(=O)[C@H](CO)n1ncnn1